## Reaction enthalpies from bond strengths (computed, gas phase, 298.15 K, bond dissociation enthalpies in kJ/mol, from a machine-learned potential, ±2 kJ/mol)

CSc1noc(C)n1 + water, O -> methanol, CO + Cc1nc(S)no1: ΔH 62.6 kJ/mol
  broken: C-S in CSc1noc(C)n1 311.3, O-H in water, O 496.4
  formed: C-O in methanol, CO 384.1, S-H in Cc1nc(S)no1 361.0